# Conformers, computed (gas phase, atoms numbered as in the SMILES, hydrogens last, machine-learned potential, ±0.1 kcal/mol)

## C1CC[C@@H]2CO[C@@H]3COCN[C@@H]3[C@H]2CC1

conformer: shape | ΔE (kcal/mol)
1: differs in other angles | 0.00
2: differs in other angles | 1.25
3: differs in other angles | 2.20
4: C3 on C4 equatorial; C8 on C7 axial; N11 on C12 equatorial; C14 on C13 equatorial; O6 on C7 equatorial; C13 on C12 axial | 2.98
5: differs in other angles | 5.26

## C1CC[C@@H]2COC[C@@H]2CC1

conformer: shape; ΔE (kcal/mol)
1: differs in other angles; 0.00
2: differs in other angles; 1.29
3: differs in other angles; 1.53

## C1CC[C@@H]2COC[C@@H]2SC1

1: differs in other angles; 0.00
2: differs in other angles; 2.58
3: differs in other angles; 3.30
4: differs in other angles; 6.68

## C1CC[C@@H]2COC[C@H]2SC1

1: differs in other angles; 0.00
2: differs in other angles; 0.10